Computed bonds broken and formed (gas phase, 298.15 K, bond dissociation enthalpies in kJ/mol, from a machine-learned potential, ±3 kJ/mol)

O=C(Cc1ccncc1)Cc1ccco1 + S (hydrogen sulfide) → Sc1ccncc1 + CC(=O)Cc1ccco1 (2-(2-oxopropyl)furan); broken C-C in O=C(Cc1ccncc1)Cc1ccco1 406, S-H in S (hydrogen sulfide) 380; formed C-S in Sc1ccncc1 367, C-H in CC(=O)Cc1ccco1 (2-(2-oxopropyl)furan) 403; ΔH 786 - 770 = 16 kJ/mol